# Bond lengths and angles of C[Si](C)(C)[C@H]1CC[C@H]1C[C@@]1(NO)CCN[C@@H]2ONC[C@H]21 (calculated, isolated molecules, atoms numbered as in the SMILES, hydrogens last)

bond: length (Å)
C1-Si2: 1.871
Si2-C3: 1.871
Si2-C4: 1.872
Si2-C5: 1.881
C5-C6: 1.559
C6-C7: 1.541
C7-C8: 1.547
C8-C9: 1.518
C9-C10: 1.539
C10-N11: 1.474
N11-O12: 1.441
C10-C13: 1.542
C13-C14: 1.536
C14-N15: 1.469
N15-C16: 1.441
C16-O17: 1.422
O17-N18: 1.460
N18-C19: 1.471
C19-C20: 1.520
C8-C5: 1.562
C20-C10: 1.529
C20-C16: 1.517
C1-H21: 1.092
C1-H22: 1.090
C1-H23: 1.092
C3-H24: 1.091
C3-H25: 1.091
C3-H26: 1.091
C4-H27: 1.092
C4-H28: 1.091
C4-H29: 1.090
C5-H30: 1.094
C6-H31: 1.090
C6-H32: 1.089
C7-H33: 1.090
C7-H34: 1.091
C8-H35: 1.091
C9-H36: 1.093
C9-H37: 1.091
N11-H38: 1.015
O12-H39: 0.959
C13-H40: 1.092
C13-H41: 1.093
C14-H42: 1.089
C14-H43: 1.092
N15-H44: 1.015
C16-H45: 1.097
N18-H46: 1.018
C19-H47: 1.089
C19-H48: 1.087
C20-H49: 1.097

angle: value (degrees)
C1-Si2-C3: 108.5
C1-Si2-C4: 110.2
C1-Si2-C5: 112.3
C3-Si2-C4: 108.4
C3-Si2-C5: 106.0
C4-Si2-C5: 111.3
Si2-C5-C6: 113.1
Si2-C5-C8: 120.9
C6-C5-C8: 87.4
C5-C6-C7: 88.5
C6-C7-C8: 88.6
C7-C8-C9: 121.2
C7-C8-C5: 88.2
C9-C8-C5: 119.3